Computed tautomers (gas phase, 298.15 K, machine-learned potential, ±2 kJ/mol)

| tautomer A | tautomer B | ΔH (A to B) (kJ/mol) | ΔG (A to B) (kJ/mol) | B at equilibrium (%) |
| --- | --- | --- | --- | --- |
| C=C(O)OC1CCC(=C(O)O)CC1 | CC(=O)OC1CCC(C(=O)O)CC1 | -218 | -219 | >99 |
| C=C(O)OC1CCC(C(=O)O)CC1 | CC(=O)OC1CCC(C(=O)O)CC1 | -118 | -122 | >99 |
| CC(=O)OC1CCC(=C(O)O)CC1 | CC(=O)OC1CCC(C(=O)O)CC1 | -107 | -105 | >99 |
| C=C(O)OC1CCC(C(C)(C)C)CC1 | CC(=O)OC1CCC(C(C)(C)C)CC1 | -110 | -113 | >99 |
| C=C(O)OC1CCC(C(F)(F)F)CC1 | CC(=O)OC1CCC(C(F)(F)F)CC1 | -111 | -115 | >99 |
| C=C(O)OC1CCC(F)CC1 | CC(=O)OC1CCC(F)CC1 | -111 | -114 | >99 |
| C=C(O)OC1CCC([N+](=O)[O-])CC1 | CC(=O)OC1CCC([N+](=O)[O-])CC1 | -111 | -114 | >99 |
| CC(=O)OC1CCC(=[N+]([O-])O)CC1 | CC(=O)OC1CCC([N+](=O)[O-])CC1 | -50 | -50 | >99 |
| C=C(O)OC1CCC(=[N+]([O-])O)CC1 | CC(=O)OC1CCC([N+](=O)[O-])CC1 | -162 | -164 | >99 |
| CC(C)C1CCC(=CO)CC1 | CC(C)C1CCC(C=O)CC1 | -33 | -34 | >99 |
| CC(C)C1CCC(=[N+]([O-])O)CC1 | CC(C)C1CCC([N+](=O)[O-])CC1 | -52 | -52 | >99 |
| CCC1CCC(C(=N)O)CC1 | CCC1CCC(C(N)=O)CC1 | -48 | -52 | >99 |
| CCC1CCC(=C(N)O)CC1 | CCC1CCC(C(N)=O)CC1 | -102 | -105 | >99 |
| CN(C)C1CCC(=[N+]([O-])O)CC1 | CN(C)C1CCC([N+](=O)[O-])CC1 | -52 | -51 | >99 |
| COC(O)=C1CCC(Br)CC1 | COC(=O)C1CCC(Br)CC1 | -115 | -114 | >99 |
| COC(=O)C1CCC(=C(O)OC)CC1 | COC(=O)C1CCC(C(=O)OC)CC1 | -117 | -115 | >99 |
| COC(O)=C1CCC(=C(O)OC)CC1 | COC(=O)C1CCC(C(=O)OC)CC1 | -234 | -229 | >99 |
| COC(O)=C1CCC(=C(C)O)CC1 | COC(=O)C1CCC(C(C)=O)CC1 | -166 | -164 | >99 |
| C=C(O)C1CCC(C(=O)OC)CC1 | COC(=O)C1CCC(C(C)=O)CC1 | -50 | -53 | >99 |
| COC(=O)C1CCC(=C(C)O)CC1 | COC(=O)C1CCC(C(C)=O)CC1 | -48 | -49 | >99 |
| C=C(O)C1CCC(=C(O)OC)CC1 | COC(=O)C1CCC(C(C)=O)CC1 | -164 | -165 | >99 |